# Calculated tautomeric equilibria (isolated molecules, 298.15 K, ±0.5 kcal/mol)

tautomer A: tautomer B, ΔH (A to B) (kcal/mol), ΔG (A to B) (kcal/mol), B at equilibrium (%)
- CCC1C=CC=C(C(=N)O)C1=S: CCc1cccc(C(N)=O)c1S, -37.6, -38.2, >99
- CCC1=CC=CC(C(=N)O)C1=S: CCc1cccc(C(N)=O)c1S, -38.7, -39.1, >99
- CCC1=CC=CC(C(N)=O)C1=S: CCc1cccc(C(N)=O)c1S, -26.2, -26.1, >99